Reaction energies, calculated (gas phase, 298.15 K, from a machine-learned potential, ±0.03 eV)

reaction	type	ΔH (eV)
c1snc2c1NCC2 + chlorine (ClCl) -> ClC1CNc2csnc21 + hydrogen chloride (Cl)	chlorination of a saturated carbon	-1.199
c1snc2c1NCC2 + chlorine (ClCl) -> ClC1Cc2nscc2N1 + hydrogen chloride (Cl)	chlorination of a saturated carbon	-1.463
c1snc2c1OCCC2 + chlorine (ClCl) -> Clc1snc2c1OCCC2 + hydrogen chloride (Cl)	chlorination of the aromatic ring	-1.076
c1snc2c1OCCC2 + chlorine (ClCl) -> ClC1CCOc2csnc21 + hydrogen chloride (Cl)	chlorination of a saturated carbon	-1.256
c1snnc1CNC12CCCCC1CNCC2 + chlorine (ClCl) -> ClC1CNCC2CCCCC12NCc1csnn1 + hydrogen chloride (Cl)	chlorination of a saturated carbon	-1.027
c1snnc1CNC12CCCCC1CNCC2 + chlorine (ClCl) -> Clc1snnc1CNC12CCCCC1CNCC2 + hydrogen chloride (Cl)	chlorination of the aromatic ring	-0.840